Conformers of C=C(/C=C/C=O)NC(C)=O (computed, isolated molecules, atoms numbered as in the SMILES, hydrogens last, ±0.4 kJ/mol)

| conformer | shape | relative energy (kJ/mol) |
| --- | --- | --- |
| 1 | C1-C2-C3-C4 175°; C3-C4-C5-O6 -179°; C1-C2-N7-C8 -4°; C2-N7-C8-C9 177° | 0.00 |
| 2 | C1-C2-C3-C4 -175°; C3-C4-C5-O6 1°; C1-C2-N7-C8 5°; C2-N7-C8-C9 179° | 8.80 |
| 3 | C1-C2-C3-C4 -33°; C3-C4-C5-O6 -178°; C1-C2-N7-C8 152°; C2-N7-C8-C9 -178° | 11.20 |
| 4 | C1-C2-C3-C4 -31°; C3-C4-C5-O6 -179°; C1-C2-N7-C8 -5°; C2-N7-C8-C9 178° | 12.17 |
| 5 | C1-C2-C3-C4 -33°; C3-C4-C5-O6 -179°; C1-C2-N7-C8 -8°; C2-N7-C8-C9 -177° | 12.18 |